**Bond lengths and angles (calculated, gas phase, atoms numbered as in the SMILES, hydrogens last)**

**C[P@@](CN)[C@](C)(O)Cc1ncco1**

bond	length (Å)
C1-P2	1.833
P2-C3	1.849
C3-N4	1.464
P2-C5	1.872
C5-C6	1.527
C5-O7	1.421
C5-C8	1.540
C8-C9	1.488
C9:N10	1.296
N10:C11	1.391
C11:C12	1.347
C12:O13	1.369
O13:C9	1.352
C1-H14	1.089
C1-H15	1.089
C1-H16	1.088
C3-H17	1.089
C3-H18	1.095
N4-H19	1.011
N4-H20	1.011
C6-H21	1.091
C6-H22	1.091
C6-H23	1.088
O7-H24	0.969
C8-H25	1.091
C8-H26	1.089
C11-H27	1.074
C12-H28	1.073

angle	value (degrees)
C1-P2-C3	98.1
C1-P2-C5	100.4
C3-P2-C5	99.7
P2-C3-N4	107.8
P2-C5-C6	108.7
P2-C5-O7	109.1
P2-C5-C8	107.9
C6-C5-O7	110.5
C6-C5-C8	110.3
O7-C5-C8	110.3
C5-C8-C9	111.8
C8-C9-N10	127.7
C8-C9-O13	118.5
N10-C9-O13	113.7

**C[P@@](CN)[C@H]1C[C@@H](N)CCC[C@@H](CN)S1**

bond	length (Å)
C1-P2	1.843
P2-C3	1.863
C3-N4	1.459
P2-C5	1.862
C5-C6	1.528
C6-C7	1.526
C7-N8	1.465
C7-C9	1.537
C9-C10	1.544
C10-C11	1.529
C11-C12	1.521
C12-C13	1.529
C13-N14	1.462
C12-S15	1.822
S15-C5	1.828
C1-H16	1.088
C1-H17	1.093
C1-H18	1.090
C3-H19	1.092
C3-H20	1.094
N4-H21	1.013
N4-H22	1.012
C5-H23	1.093
C6-H24	1.092
C6-H25	1.094
C7-H26	1.096
N8-H27	1.014
N8-H28	1.012
C9-H29	1.092
C9-H30	1.092
C10-H31	1.094
C10-H32	1.090
C11-H33	1.091
C11-H34	1.094
C12-H35	1.095
C13-H36	1.092
C13-H37	1.094
N14-H38	1.012
N14-H39	1.010

angle	value (degrees)
C1-P2-C3	97.1
C1-P2-C5	98.4
C3-P2-C5	100.0
P2-C3-N4	117.2
P2-C5-C6	111.2
P2-C5-S15	107.6
C6-C5-S15	112.2
C5-C6-C7	116.5
C6-C7-N8	105.9
C6-C7-C9	115.0
N8-C7-C9	113.4
C7-C9-C10	116.1
C9-C10-C11	116.3
C10-C11-C12	115.7

**C[P@@](CN)[C@@H]1SCOC[C@H]1C(F)(F)F**

bond	length (Å)
C1-P2	1.835
P2-C3	1.847
C3-N4	1.462
P2-C5	1.870
C5-S6	1.818
S6-C7	1.805
C7-O8	1.398
O8-C9	1.411
C9-C10	1.539
C10-C11	1.520
C11-F12	1.343
C11-F13	1.334
C11-F14	1.342
C10-C5	1.543
C1-H15	1.090
C1-H16	1.089
C1-H17	1.090
C3-H18	1.091
C3-H19	1.098
N4-H20	1.011
N4-H21	1.012
C5-H22	1.096
C7-H23	1.086
C7-H24	1.095
C9-H25	1.085
C9-H26	1.098
C10-H27	1.090

angle	value (degrees)
C1-P2-C3	98.9
C1-P2-C5	100.0
C3-P2-C5	101.9
P2-C3-N4	109.9
P2-C5-S6	111.7
P2-C5-C10	115.9
S6-C5-C10	108.9
C5-S6-C7	96.8
S6-C7-O8	112.6
C7-O8-C9	111.9
O8-C9-C10	113.3
C9-C10-C11	107.5
C9-C10-C5	111.0
C11-C10-C5	112.9

**C[P@@](CN)[C@H]1SCOC[C@@H]1C(F)(F)F**

bond	length (Å)
C1-P2	1.837
P2-C3	1.856
C3-N4	1.461
P2-C5	1.871
C5-S6	1.819
S6-C7	1.806
C7-O8	1.399
O8-C9	1.410
C9-C10	1.537
C10-C11	1.519
C11-F12	1.336
C11-F13	1.342
C11-F14	1.338
C10-C5	1.542
C1-H15	1.089
C1-H16	1.090
C1-H17	1.090
C3-H18	1.089
C3-H19	1.091
N4-H20	1.012
N4-H21	1.011
C5-H22	1.095
C7-H23	1.086
C7-H24	1.095
C9-H25	1.085
C9-H26	1.097
C10-H27	1.092

angle	value (degrees)
C1-P2-C3	100.2
C1-P2-C5	101.4
C3-P2-C5	100.5
P2-C3-N4	112.5
P2-C5-S6	111.9
P2-C5-C10	115.9
S6-C5-C10	108.3
C5-S6-C7	96.8
S6-C7-O8	112.9
C7-O8-C9	112.0
O8-C9-C10	112.6
C9-C10-C11	108.6
C9-C10-C5	111.0
C11-C10-C5	113.2